# Reaction enthalpies from bond strengths, calculated (gas phase, 298.15 K, bond dissociation enthalpies in kJ/mol, ±2 kJ/mol)

ClC=Cc1ccccc1 + S -> SC=Cc1ccccc1 + Cl; broken C-Cl in ClC=Cc1ccccc1 395, S-H in S 380; formed C-S in SC=Cc1ccccc1 362, Cl-H in Cl 431; ΔH 775 - 793 = -18 kJ/mol